**Calculated proton affinities (gas phase, 298.15 K, ±0.5 kcal/mol)**

**C=Cn1c(Sc2cncs2)cnc1[N+](=O)[O-]**

| ion formed | atom | proton affinity (kcal/mol) |
| --- | --- | --- |
| C=Cn1c(Sc2cncs2)c[nH+]c1[N+](=O)[O-] | N | 213.3 |
| C=Cn1c(Sc2c[nH+]cs2)cnc1[N+](=O)[O-] | N | 212.6 |
| C=Cn1c([SH+]c2cncs2)cnc1[N+](=O)[O-] | S | 179.5 |

**C=Cn1ccc2c1CC([Si](C)(CB(O)O)CC(F)(F)F)C2**

| ion formed | atom | proton affinity (kcal/mol) |
| --- | --- | --- |
| C=Cn1ccc2c1CC([Si](C)(CB(O)[OH2+])CC(F)(F)F)C2 | O | 197.5 |

**C=Cn1ccnn1**

| ion formed | atom | proton affinity (kcal/mol) |
| --- | --- | --- |
| C=Cn1cc[nH+]n1 | N | 217.1 |

**C=Cn1cncc1SC**

| ion formed | atom | proton affinity (kcal/mol) |
| --- | --- | --- |
| C=Cn1c[nH+]cc1SC | N | 228.0 |
| C=Cn1cncc1[SH+]C | S | 192.2 |

**C=Cn1cnnc1**

| ion formed | atom | proton affinity (kcal/mol) |
| --- | --- | --- |
| C=Cn1cn[nH+]c1 | N | 220.8 |

**C=Cn1cnnn1**

| ion formed | atom | proton affinity (kcal/mol) |
| --- | --- | --- |
| C=Cn1c[nH+]nn1 | N | 206.9 |
| C=Cn1cn[nH+]n1 | N | 205.8 |

**C=Cn1nc(Br)nc1N**

| ion formed | atom | proton affinity (kcal/mol) |
| --- | --- | --- |
| C=Cn1[nH+]c(Br)nc1N | N | 212.2 |
| C=Cn1nc(Br)nc1[NH3+] | N | 188.6 |

**C=Cn1nc(C)c(CN)c1O**

| ion formed | atom | proton affinity (kcal/mol) |
| --- | --- | --- |
| C=Cn1[nH+]c(C)c(CN)c1O | N | 230.0 |
| C=Cn1nc(C)c(C[NH3+])c1O | N | 216.7 |